# Calculated proton affinities of COC(=O)C=CC(N)=O (isolated molecules, 298.15 K, ±2 kJ/mol)

{"ion_formed": "COC(=O)C=CC(N)=[OH+]", "atom": "O", "proton_affinity_kj_per_mol": 884}